Heats of reaction, calculated (isolated molecules, 298.15 K, ±3 kJ/mol)

reaction: type; ΔH (kJ/mol)
- CC(=O)c1c(C=O)cccc1N(C)C + methylamine (CN) → CN=Cc1cccc(N(C)C)c1C(C)=O + water (O): imine formation with methylamine; -23
- CC(=O)c1c(C=O)cccc1N(C)C + hydrogen ([H][H]) → CC(=O)c1c(CO)cccc1N(C)C: hydrogenation of the C=O bond; -73
- CC(=O)c1c(C=O)cccc1N(C)C + chlorine (ClCl) → CC(=O)c1c(N(C)C)ccc(Cl)c1C=O + hydrogen chloride (Cl): chlorination of the aromatic ring; -112
- CC(=O)c1c(C=O)cccc1N(C)C + nitric acid (O[N+](=O)[O-]) → CC(=O)c1c(N(C)C)ccc([N+](=O)[O-])c1C=O + water (O): nitration of the aromatic ring with nitric acid; -104
- COc1cccc(F)n1 + chlorine (ClCl) → COc1nc(F)ccc1Cl + hydrogen chloride (Cl): chlorination of the aromatic ring; -110
- COc1cccc(F)n1 + chlorine (ClCl) → COc1ccc(Cl)c(F)n1 + hydrogen chloride (Cl): chlorination of the aromatic ring; -107
- COc1cccc(F)n1 + nitric acid (O[N+](=O)[O-]) → COc1nc(F)ccc1[N+](=O)[O-] + water (O): nitration of the aromatic ring with nitric acid; -97
- COc1cccc(F)n1 + nitric acid (O[N+](=O)[O-]) → COc1cc([N+](=O)[O-])cc(F)n1 + water (O): nitration of the aromatic ring with nitric acid; -112
- CC(CCC(N)=O)ON=O + water (O) → CC(O)CCC(N)=O + O=NO: hydrolysis of the nitrite; 20
- CC(CCC(N)=O)ON=O + water (O) → CC(CCC(=O)O)ON=O + ammonia (N): hydrolysis of the C(=O)-N bond; 7
- CC(CCC(N)=O)ON=O + methane (C) → CCCC(C)ON=O + formamide (NC=O): exchange of groups with methane; 41
- CC(CCC(N)=O)ON=O + chlorine (ClCl) → CC(Cl)(CCC(N)=O)ON=O + hydrogen chloride (Cl): chlorination of a saturated carbon; -125
- CC(C)(S)CC=O + hydrogen peroxide (OO) → CC(C)(S)CC(=O)O + water (O): oxidation of the C(=O)-H group with hydrogen peroxide; -375
- CC(C)(S)CC=O + hydrogen ([H][H]) → CC(C)(S)CCO: hydrogenation of the C=O bond; -75
- CC(C)(S)CC=O + methane (C) → formaldehyde (C=O) + CCC(C)(C)S: exchange of groups with methane; 41
- CC(C)(S)CC=O + methanol (CO) → COC(O)CC(C)(C)S: addition of methanol to the carbonyl group; -50
- CC(=O)c1cocc1F + methylamine (CN) → CN=C(C)c1cocc1F + water (O): imine formation with methylamine; 4
- CC(=O)c1cocc1F + chlorine (ClCl) → CC(=O)c1c(F)coc1Cl + hydrogen chloride (Cl): chlorination of the aromatic ring; -104
- CC(=O)c1cocc1F + chlorine (ClCl) → CC(=O)c1coc(Cl)c1F + hydrogen chloride (Cl): chlorination of the aromatic ring; -104
- CC(=O)c1cocc1F + nitric acid (O[N+](=O)[O-]) → CC(=O)c1c(F)coc1[N+](=O)[O-] + water (O): nitration of the aromatic ring with nitric acid; -79
- CC(C)CC(=O)CCc1ccccc1 + chlorine (ClCl) → CC(C)CC(=O)C(Cl)Cc1ccccc1 + hydrogen chloride (Cl): chlorination of a saturated carbon; -119
- CC(C)CC(=O)CCc1ccccc1 + chlorine (ClCl) → CC(C)C(Cl)C(=O)CCc1ccccc1 + hydrogen chloride (Cl): chlorination of a saturated carbon; -115
- CC(C)CC(=O)CCc1ccccc1 + methane (C) → ethane (CC) + CCCC(=O)CCc1ccccc1: exchange of groups with methane; 19
- CC(C)CC(=O)CCc1ccccc1 + chlorine (ClCl) → CC(C)CC(=O)CCc1cccc(Cl)c1 + hydrogen chloride (Cl): chlorination of the aromatic ring; -124